**Deprotonation enthalpies (calculated, isolated molecules, 298.15 K, machine-learned potential, ±2 kJ/mol)**

**N#CCOc1cccc(Br)c1**

{"ion_formed": "N#C[CH-]Oc1cccc(Br)c1", "atom": "C", "deprotonation_enthalpy_kj_per_mol": 1502}

**N#CCOc1cccc(C(N)=O)c1**

{"ion_formed": "N#CCOc1cccc(C([NH-])=O)c1", "atom": "N", "deprotonation_enthalpy_kj_per_mol": 1452}
{"ion_formed": "N#C[CH-]Oc1cccc(C(N)=O)c1", "atom": "C", "deprotonation_enthalpy_kj_per_mol": 1491}

**N#CCOc1cccc(C2CC2)c1**

{"ion_formed": "N#C[CH-]Oc1cccc(C2CC2)c1", "atom": "C", "deprotonation_enthalpy_kj_per_mol": 1520}

**N#CCOc1cccc(CO)c1**

{"ion_formed": "N#CCOc1cccc(C[O-])c1", "atom": "O", "deprotonation_enthalpy_kj_per_mol": 1509}
{"ion_formed": "N#C[CH-]Oc1cccc(CO)c1", "atom": "C", "deprotonation_enthalpy_kj_per_mol": 1513}

**N#CCOc1cccc(Cc2ccccc2)c1**

{"ion_formed": "N#C[CH-]Oc1cccc(Cc2ccccc2)c1", "atom": "C", "deprotonation_enthalpy_kj_per_mol": 1513}

**N#CCOc1cccc(F)c1**

{"ion_formed": "N#C[CH-]Oc1cccc(F)c1", "atom": "C", "deprotonation_enthalpy_kj_per_mol": 1508}

**N#CCOc1cccc(N)c1**

{"ion_formed": "N#CCOc1cccc([NH-])c1", "atom": "N", "deprotonation_enthalpy_kj_per_mol": 1498}
{"ion_formed": "N#C[CH-]Oc1cccc(N)c1", "atom": "C", "deprotonation_enthalpy_kj_per_mol": 1524}

**N#CCOc1cccc(O)c1**

{"ion_formed": "N#CCOc1cccc([O-])c1", "atom": "O", "deprotonation_enthalpy_kj_per_mol": 1422}
{"ion_formed": "N#C[CH-]Oc1cccc(O)c1", "atom": "C", "deprotonation_enthalpy_kj_per_mol": 1511}

**N#CCOc1cccc([N+](=O)[O-])c1**

{"ion_formed": "N#C[CH-]Oc1cccc([N+](=O)[O-])c1", "atom": "C", "deprotonation_enthalpy_kj_per_mol": 1481}

**N#Cc1cccc(OCC(=O)O)c1**

{"ion_formed": "N#Cc1cccc(OCC(=O)[O-])c1", "atom": "O", "deprotonation_enthalpy_kj_per_mol": 1373}
{"ion_formed": "N#Cc1cccc(O[CH-]C(=O)O)c1", "atom": "C", "deprotonation_enthalpy_kj_per_mol": 1470}